## Computed bonds broken and formed (gas phase, 298.15 K, bond dissociation enthalpies in kJ/mol, machine-learned potential, ±3 kJ/mol)

CC(=O)NC1CCC(=O)C(C(=O)O)C1 + C → CC(=O)NC1CCC(=O)C(C(C)=O)C1 + O
Broken: C-O in CC(=O)NC1CCC(=O)C(C(=O)O)C1 458.5, C-H in C 438.0
Formed: C-C in CC(=O)NC1CCC(=O)C(C(C)=O)C1 360.7, O-H in O 496.4
ΔH = 896.5 - 857.1 = 39.4 kJ/mol